Torsional energies of C[S@@](=O)c1ccc(S(C)(=O)=O)o1, calculated (gas phase, the rest relaxed at each angle, atoms numbered as in the SMILES, hydrogens last, from a machine-learned potential, ±0.1 kcal/mol)

{"c1_s2_c4_c5_angle_degrees": 0, "energy_kcal_per_mol": 2.1}
{"c1_s2_c4_c5_angle_degrees": 30, "energy_kcal_per_mol": 2.9}
{"c1_s2_c4_c5_angle_degrees": 60, "energy_kcal_per_mol": 4.2}
{"c1_s2_c4_c5_angle_degrees": 90, "energy_kcal_per_mol": 3.4}
{"c1_s2_c4_c5_angle_degrees": 120, "energy_kcal_per_mol": 2.1}
{"c1_s2_c4_c5_angle_degrees": 150, "energy_kcal_per_mol": 2.0}
{"c1_s2_c4_c5_angle_degrees": 180, "energy_kcal_per_mol": 2.8}
{"c1_s2_c4_c5_angle_degrees": 210, "energy_kcal_per_mol": 1.3}
{"c1_s2_c4_c5_angle_degrees": 240, "energy_kcal_per_mol": 0.0}
{"c1_s2_c4_c5_angle_degrees": 270, "energy_kcal_per_mol": 0.8}
{"c1_s2_c4_c5_angle_degrees": 300, "energy_kcal_per_mol": 2.2}
{"c1_s2_c4_c5_angle_degrees": 330, "energy_kcal_per_mol": 2.2}